Calculated isomers of C7H13NO2 (gas phase, 298.15 K, from a machine-learned potential, ±1.9 kJ/mol)

isomer                 ΔH relative to the lowest isomer listed (kJ/mol)
C=C[C@@H](CN)OC/C=C\O  92.8
COC(=O)C/C=C/N(C)C     0.0